Reaction energies (computed, gas phase, 298.15 K, ±0.8 kcal/mol):

reaction,type,heat of reaction (kcal/mol)
CC(=O)NC1CCCC(C(=O)O)N1 + methane (C) = CC(=O)NC1CCCC(C)N1 + formic acid (O=CO),exchange of groups with methane,7.1